Calculated positions (Å), relaxed molecules. Atoms in the order of the SMILES, hydrogens last

**CC(=O)N[C@H]1CCCC1=O**

Double bonds: C2=O3, C9=O10

{"atoms": ["C", "C", "O", "N", "C", "C", "C", "C", "C", "O", "H", "H", "H", "H", "H", "H", "H", "H", "H", "H", "H"],
 "positions": [[-1.338, -0.585, 3.207], [-1.28, -0.068, 1.792], [-2.133, 0.672, 1.332], [-0.206, -0.468, 1.058], [-0.136, -0.177, -0.343], [0.223, 1.244, -0.771], [0.637, 1.045, -2.236], [1.446, -0.258, -2.228], [0.961, -1.0, -0.998], [1.412, -2.022, -0.54], [-2.226, -1.205, 3.312], [-0.46, -1.165, 3.484], [-1.441, 0.261, 3.882], [0.364, -1.234, 1.38], [-1.083, -0.441, -0.832], [1.07, 1.594, -0.176], [-0.605, 1.934, -0.635], [1.201, 1.888, -2.628], [-0.255, 0.931, -2.853], [2.514, -0.075, -2.092], [1.334, -0.874, -3.118]]}

**O=C(O)[C@H]1C=CCC[C@@H]1C(F)F**

Double bonds: O1=C2, C5=C6

{"atoms": ["O", "C", "O", "C", "C", "C", "C", "C", "C", "C", "F", "F", "H", "H", "H", "H", "H", "H", "H", "H", "H", "H"],
 "positions": [[-1.976, -1.879, -0.551], [-1.95, -0.683, -0.677], [-3.033, 0.032, -1.037], [-0.743, 0.206, -0.465], [-1.028, 1.175, 0.66], [-0.151, 1.451, 1.626], [1.231, 0.874, 1.674], [1.631, 0.28, 0.331], [0.517, -0.617, -0.201], [0.944, -1.361, -1.444], [1.293, -0.479, -2.427], [2.049, -2.11, -1.182], [-3.755, -0.6, -1.143], [-0.625, 0.779, -1.391], [-2.002, 1.644, 0.655], [-0.444, 2.135, 2.412], [1.28, 0.109, 2.455], [1.94, 1.65, 1.967], [1.812, 1.084, -0.385], [2.553, -0.29, 0.422], [0.278, -1.381, 0.543], [0.179, -2.022, -1.844]]}

**CN(C)C[C@H](O)[C@H](O)C1CC1**

{"atoms": ["C", "N", "C", "C", "C", "O", "C", "O", "C", "C", "C", "H", "H", "H", "H", "H", "H", "H", "H", "H", "H", "H", "H", "H", "H", "H", "H", "H"],
 "positions": [[0.745, 2.605, 0.354], [0.736, 1.155, 0.528], [1.67, 0.803, 1.59], [1.101, 0.464, -0.719], [-0.071, 0.206, -1.661], [-0.591, 1.406, -2.216], [-1.215, -0.57, -1.009], [-1.844, 0.254, -0.038], [-0.792, -1.912, -0.456], [-0.442, -2.086, 0.995], [-1.723, -2.654, 0.453], [1.754, 2.969, 0.117], [0.414, 3.079, 1.276], [0.084, 2.893, -0.456], [1.647, -0.271, 1.765], [1.383, 1.314, 2.508], [2.699, 1.095, 1.34], [1.519, -0.508, -0.45], [1.878, 1.023, -1.256], [0.317, -0.383, -2.496], [-1.359, 1.629, -1.679], [-1.967, -0.738, -1.784], [-1.109, 0.608, 0.499], [-0.229, -2.517, -1.158], [0.356, -2.771, 1.244], [-0.528, -1.224, 1.638], [-2.631, -2.141, 0.729], [-1.802, -3.724, 0.341]]}

**NC(=O)CC(=O)CCl**

Double bonds: C2=O3, C5=O6

{"atoms": ["N", "C", "O", "C", "C", "O", "C", "Cl", "H", "H", "H", "H", "H", "H"],
 "positions": [[2.053, -0.922, 0.393], [1.433, 0.164, 0.909], [1.763, 0.704, 1.945], [0.309, 0.753, 0.061], [-0.606, -0.217, -0.647], [-0.212, -1.214, -1.214], [-2.08, 0.128, -0.674], [-2.717, 0.074, 0.986], [1.628, -1.42, -0.372], [2.748, -1.365, 0.964], [0.78, 1.349, -0.726], [-0.252, 1.428, 0.699], [-2.613, -0.6, -1.274], [-2.237, 1.137, -1.052]]}

**C=C[C@H](CN)O/C=C\C#N**

Double bonds: C1=C2, C7=C8
Triple bond: C9#N10

{"atoms": ["C", "C", "C", "C", "N", "O", "C", "C", "C", "N", "H", "H", "H", "H", "H", "H", "H", "H", "H", "H"],
 "positions": [[2.317, -1.508, 0.68], [1.706, -0.354, 0.422], [0.511, -0.235, -0.466], [0.774, 0.649, -1.679], [-0.353, 0.835, -2.571], [-0.579, 0.398, 0.235], [-1.119, -0.308, 1.235], [-2.186, 0.131, 1.918], [-2.815, 1.371, 1.614], [-3.338, 2.376, 1.373], [3.198, -1.553, 1.304], [1.954, -2.44, 0.265], [2.074, 0.574, 0.846], [0.181, -1.226, -0.794], [1.097, 1.627, -1.319], [1.606, 0.217, -2.233], [-1.139, 1.217, -2.063], [-0.651, -0.046, -2.967], [-0.65, -1.253, 1.479], [-2.585, -0.467, 2.72]]}

**C#CCC/C(O)=C/C(=C)C**

Double bonds: C5=C7, C8=C9
Triple bond: C1#C2

{"atoms": ["C", "C", "C", "C", "C", "O", "C", "C", "C", "C", "H", "H", "H", "H", "H", "H", "H", "H", "H", "H", "H", "H"],
 "positions": [[3.121, -0.163, 1.15], [2.596, 0.838, 0.733], [1.926, 2.042, 0.245], [0.417, 2.028, 0.531], [-0.286, 0.938, -0.203], [-0.185, 1.102, -1.55], [-0.895, -0.103, 0.388], [-1.508, -1.231, -0.323], [-2.293, -1.084, -1.402], [-1.19, -2.59, 0.233], [3.595, -1.041, 1.511], [2.086, 2.134, -0.83], [2.374, 2.916, 0.717], [0.001, 2.988, 0.219], [0.243, 1.912, 1.599], [-0.571, 0.325, -1.974], [-0.829, -0.162, 1.465], [-2.591, -0.107, -1.761], [-2.698, -1.946, -1.915], [-1.675, -3.378, -0.338], [-1.525, -2.658, 1.27], [-0.114, -2.76, 0.233]]}

**CN(CO)C(=O)Cc1ccc([N+](=O)[O-])cc1**

Double bonds: C5=O6, N12=O13
Aromatic bonds: C8:C9, C8:C16, C9:C10, C10:C11, C11:C15, C15:C16

{"atoms": ["C", "N", "C", "O", "C", "O", "C", "C", "C", "C", "C", "N", "O", "O", "C", "C", "H", "H", "H", "H", "H", "H", "H", "H", "H", "H", "H", "H"],
 "positions": [[1.933, 1.539, -0.177], [1.624, 1.059, -1.512], [2.706, 0.432, -2.253], [2.806, -0.946, -2.01], [0.374, 0.703, -1.916], [0.208, -0.038, -2.878], [-0.822, 1.225, -1.142], [-1.144, 0.322, 0.026], [-1.323, -1.048, -0.182], [-1.619, -1.892, 0.879], [-1.733, -1.348, 2.148], [-2.04, -2.234, 3.276], [-2.115, -1.731, 4.388], [-2.201, -3.422, 3.036], [-1.565, 0.006, 2.39], [-1.269, 0.835, 1.316], [1.105, 2.107, 0.231], [2.801, 2.194, -0.227], [2.154, 0.711, 0.5], [2.546, 0.633, -3.31], [3.638, 0.883, -1.924], [2.044, -1.34, -2.448], [-1.648, 1.219, -1.85], [-0.673, 2.246, -0.799], [-1.227, -1.45, -1.181], [-1.761, -2.951, 0.737], [-1.662, 0.388, 3.393], [-1.135, 1.895, 1.487]]}

**C=C[C@H](CC)N/C=C\CC#N**

Double bonds: C1=C2, C7=C8
Triple bond: C10#N11

{"atoms": ["C", "C", "C", "C", "C", "N", "C", "C", "C", "C", "N", "H", "H", "H", "H", "H", "H", "H", "H", "H", "H", "H", "H", "H", "H"],
 "positions": [[-2.189, -0.142, 1.327], [-1.717, 1.021, 0.885], [-0.422, 1.214, 0.138], [-0.689, 1.789, -1.253], [0.575, 2.254, -1.96], [0.383, 0.011, 0.021], [1.076, -0.441, 1.123], [1.626, -1.656, 1.275], [1.543, -2.735, 0.227], [0.157, -3.072, -0.122], [-0.948, -3.266, -0.404], [-1.65, -1.07, 1.192], [-3.141, -0.193, 1.833], [-2.296, 1.927, 1.039], [0.186, 1.941, 0.687], [-1.2, 1.023, -1.843], [-1.39, 2.619, -1.153], [1.061, 3.051, -1.397], [0.348, 2.636, -2.954], [1.285, 1.436, -2.063], [-0.047, -0.703, -0.549], [1.202, 0.298, 1.904], [2.176, -1.867, 2.177], [2.033, -3.644, 0.568], [2.039, -2.429, -0.698]]}